# Computed electron affinities of radicals (gas phase, 298.15 K, ±2 kJ/mol)

radical	anion	electron affinity (kJ/mol)
COCCC([NH])O	COCCC([NH-])O	136.0
COCC(C)([NH])O	COCC(C)([NH-])O	145.3
CP(C)C(C)([NH])O	CP(C)C(C)([NH-])O	156.7
COCCC([NH])(O)CO	COCCC([NH-])(O)CO	165.9
COC(N)(O)C[CH]C#N	COC(N)(O)C[CH-]C#N	182.1
COC(=O)C([NH])(O)CN	COC(=O)C([NH-])(O)CN	190.0
CCC([NH])(O)CCCO	CCC([NH-])(O)CCCO	205.7
COCCC(N)[O]	COCCC(N)[O-]	207.8
COCC(C)(N)[O]	COCC(C)(N)[O-]	217.1
COC([NH])(O)CCC#N	COC([NH-])(O)CCC#N	218.9
COC(=O)[CH]C(N)(O)S	COC(=O)[CH-]C(N)(O)S	227.5
COCCC(N)(O)C[O]	COCCC(N)(O)C[O-]	251.6
COC(=O)CC(N)(O)[S]	COC(=O)CC(N)(O)[S-]	253.0
COCCC(N)([O])CO	COCCC(N)([O-])CO	267.7
COC(=O)C(N)([O])CN	COC(=O)C(N)([O-])CN	268.0
CCC(N)(O)CCC[O]	CCC(N)(O)CCC[O-]	277.1
CCC(N)([O])CCCO	CCC(N)([O-])CCCO	284.5
COC(N)([O])CCC#N	COC(N)([O-])CCC#N	304.7